## Enthalpies of isomers (calculated, isolated molecules, 298.15 K)

### C6H10FNO (±0.19 kcal/mol)

isomer,relative enthalpy (kcal/mol)
CC(=O)N/C=C/CCF,1.1
CC(=O)N/C=C\CCF,0.0

### C8H11FO2 (±0.2 kcal/mol)

isomer,relative enthalpy (kcal/mol)
O=C(O)C[C@H]1C=CCC[C@H]1F,0.1
O=C(O)C[C@H]1C=CCC[C@@H]1F,0.0

### C9H14S (±0.5 kcal/mol)

isomer,relative enthalpy (kcal/mol)
C=C(C)/C=C(\SC)C1CC1,26.3
C=C(C)C1=CCC[C@H]1SC,0.0

### C11H13NO2 (±0.2 kcal/mol)

isomer,relative enthalpy (kcal/mol)
CCc1cccc(/C=C\C[N+](=O)[O-])c1,0.9
CCc1cccc(/C=C/C[N+](=O)[O-])c1,0.0

### C17H32N4OS (±0.3 kcal/mol)

isomer,relative enthalpy (kcal/mol)
C1CN[C@H]2N[C@H](O[C@@]34CCSCCC[C@H]3CNCN4)CC[C@H]2C1,2.6
C1CN[C@H]2N[C@@H](O[C@]34CCSCCC[C@H]3CNCN4)CC[C@H]2C1,2.6
C1CN[C@H]2N[C@@H](O[C@]34CCSCCC[C@H]3CNCN4)CC[C@@H]2C1,1.0
C1CN[C@H]2N[C@H](O[C@@]34CCSCCC[C@@H]3CNCN4)CC[C@H]2C1,0.0

### C11H18N4O2Si (±0.3 kcal/mol)

isomer,relative enthalpy (kcal/mol)
C[Si](C)(C)/C(CC(=O)NCc1ncccn1)=N\O,0.7
C[Si](C)(C)/C(CC(=O)NCc1ncccn1)=N/O,0.0